## Isomers (computed, gas phase, 298.15 K)

### C12H22O (±0.2 kcal/mol)

isomer                          ΔH relative to the lowest isomer listed (kcal/mol)
CC(C)(C)[C@@]12CCCC[C@H]1OCC2   11.2
CC(C)(C)[C@@]12CCCC[C@@H]1OCC2  0.0

### C8H9BrS (±0.5 kcal/mol)

isomer                   ΔH relative to the lowest isomer listed (kcal/mol)
C#CC[C@@H](C=C)S/C=C\Br  73.8
C=C[C@@H](Br)S/C=C\C#CC  67.1
C=C[C@@H](Br)Cc1cccs1    18.8
BrCSCc1ccccc1            2.6
Sc1cccc(CCBr)c1          0.0

### C13H18BClFN2O3P (±0.3 kcal/mol)

isomer                                                ΔH relative to the lowest isomer listed (kcal/mol)
CP(C)OB(O)[C@@H]1CN[C@](F)(Cl)[C@@H]1C(=O)Nc1ccccc1   2.3
CP(C)OB(O)[C@@H]1CN[C@@](F)(Cl)[C@H]1C(=O)Nc1ccccc1   2.2
CP(C)OB(O)[C@@H]1CN[C@@](F)(Cl)[C@@H]1C(=O)Nc1ccccc1  0.8
CP(C)OB(O)[C@@H]1CN[C@](F)(Cl)[C@H]1C(=O)Nc1ccccc1    0.0

### C15H16S (±0.7 kcal/mol)

isomer                           ΔH relative to the lowest isomer listed (kcal/mol)
c1ccc([C@@H](c2cccs2)C2CCC2)cc1  24.1
CC(C)/C=C/c1cccc(-c2cccs2)c1     12.1
c1ccc(CCSCc2ccccc2)cc1           2.3
CS[C@@H](c1ccccc1)c1ccc(C)cc1    1.5
CSc1cccc(CCc2ccccc2)c1           0.4
SCCc1cccc(Cc2ccccc2)c1           0.1
Sc1cccc(CCCc2ccccc2)c1           0.1
CSCCc1cccc(-c2ccccc2)c1          0.0

### C18H29N3 (±0.3 kcal/mol)

isomer                                         ΔH relative to the lowest isomer listed (kcal/mol)
CC(C)[C@@]1(CNc2ccccc2)C[C@@H]2CCNC[C@@H]2CN1  4.5
CC(C)[C@@]1(CNc2ccccc2)C[C@H]2CCNC[C@H]2CN1    2.3
CC(C)[C@@]1(CNc2ccccc2)C[C@@H]2CCNC[C@H]2CN1   0.7
CC(C)[C@@]1(CNc2ccccc2)C[C@H]2CCNC[C@@H]2CN1   0.0

### C4H9NS (±0.16 kcal/mol)

isomer       ΔH relative to the lowest isomer listed (kcal/mol)
C/N=C(/C)SC  0.7
C/N=C(\C)SC  0.0